Calculated bonds broken and formed (isolated molecules, 298.15 K, bond dissociation enthalpies in kcal/mol, machine-learned potential, ±0.6 kcal/mol):

C=Cc1cc2ccc(C3CC3)cc2o1 + O -> Oc1cc2ccc(C3CC3)cc2o1 + C=C
Broken: C-C in C=Cc1cc2ccc(C3CC3)cc2o1 126.5, O-H in O 118.6
Formed: C-O in Oc1cc2ccc(C3CC3)cc2o1 119.2, C-H in C=C 110.5
ΔH = 245.1 - 229.7 = 15.4 kcal/mol